## Computed proton affinities of CC=NCN (isolated molecules, 298.15 K, ±0.4 kcal/mol)

ion formed: atom | proton affinity (kcal/mol)
CC=[NH+]CN: N | 227.3
CC=NC[NH3+]: N | 218.7